**Reaction enthalpies from bond strengths (computed, gas phase, 298.15 K, bond dissociation enthalpies in kJ/mol, from a machine-learned potential, ±2 kJ/mol)**

O=C(C=CCF)CCO + N (ammonia) -> NF + CC=CC(=O)CCO: ΔH 195.8 kJ/mol
  broken: F-C in O=C(C=CCF)CCO 394.3, N-H in N (ammonia) 448.6
  formed: F-N in NF 291.8, C-H in CC=CC(=O)CCO 355.3

C=Cc1ccc(Cl)nc1 + CCl (chloromethane) -> C=CC (propene) + Clc1ccc(Cl)nc1: ΔH 13.4 kJ/mol
  broken: C-C in C=Cc1ccc(Cl)nc1 491.5, C-Cl in CCl (chloromethane) 349.7
  formed: C-C in C=CC (propene) 423.0, C-Cl in Clc1ccc(Cl)nc1 404.8

CC(=O)Nc1ccncn1 + O (water) -> CO (methanol) + O=CNc1ccncn1: ΔH 89.5 kJ/mol
  broken: C-C in CC(=O)Nc1ccncn1 373.7, O-H in O (water) 496.4
  formed: C-O in CO (methanol) 384.1, C-H in O=CNc1ccncn1 396.5

C=CCNS(=O)(=O)CBr + C (methane) -> C=CCC (1-butene) + NS(=O)(=O)CBr: ΔH -6.6 kJ/mol
  broken: C-N in C=CCNS(=O)(=O)CBr 319.0, C-H in C (methane) 438.0
  formed: C-C in C=CCC (1-butene) 313.6, N-H in NS(=O)(=O)CBr 450.0

C=C(C(C)C)C1CC1 + C (methane) -> CC(C)C (isobutane) + C=CC1CC1 (vinylcyclopropane): ΔH 20.4 kJ/mol
  broken: C-C in C=C(C(C)C)C1CC1 396.8, C-H in C (methane) 438.0
  formed: C-C in CC(C)C (isobutane) 369.2, C-H in C=CC1CC1 (vinylcyclopropane) 445.2